Computed tautomeric equilibria (gas phase, 298.15 K, from a machine-learned potential, ±0.5 kcal/mol)

tautomer A: tautomer B, ΔH (A to B) (kcal/mol), ΔG (A to B) (kcal/mol)
NCCNC(O)=COC(F)(F)F: NCCNC(=O)COC(F)(F)F, -24.2, -24.6
NCCN=C(O)COC(F)(F)F: NCCNC(=O)COC(F)(F)F, -12.9, -14.3
NCCN=C(O)COO: NCCNC(=O)COO, -15.0, -13.7
NCCNC(O)=COO: NCCNC(=O)COO, -24.7, -23.3
NCCNC(O)=CO[N+](=O)[O-]: NCCNC(=O)CO[N+](=O)[O-], -23.3, -22.6
NCCN=C(O)CO[N+](=O)[O-]: NCCNC(=O)CO[N+](=O)[O-], -11.1, -12.2